Calculated electron affinities of radicals (isolated molecules, 298.15 K, from a machine-learned potential, ±2 kJ/mol)

radical: anion | electron affinity (kJ/mol)
- Cc1ccc(CNC(=O)[C](N)S(C)=O)cc1: Cc1ccc(CNC(=O)[C-](N)S(C)=O)cc1 | 174.8
- N#C[C](N)C(=O)NCC1CC1: N#C[C-](N)C(=O)NCC1CC1 | 210.5
- Cc1ccc(CNC(=O)[C](N)C=O)cc1: Cc1ccc(CNC(=O)[C-](N)C=O)cc1 | 215.8
- N#C[C](N)C(=O)NCBr: N#C[C-](N)C(=O)NCBr | 222.4
- [CH2]S(=O)C(N)C(=O)NCc1ccc(C)cc1: [CH2-]S(=O)C(N)C(=O)NCc1ccc(C)cc1 | 223.0
- N#CC([NH])C(=O)NCC1CC1: N#CC([NH-])C(=O)NCC1CC1 | 227.8
- N#CC(N)C(=O)[N]CC1CC1: N#CC(N)C(=O)[N-]CC1CC1 | 333.5
- Cc1ccc(C[N]C(=O)C(N)C=O)cc1: Cc1ccc(C[N-]C(=O)C(N)C=O)cc1 | 336.5
- Cc1ccc(C[N]C(=O)C(N)S(C)=O)cc1: Cc1ccc(C[N-]C(=O)C(N)S(C)=O)cc1 | 351.0
- N#CC(N)C(=O)[N]CBr: N#CC(N)C(=O)[N-]CBr | 391.7